Bond dissociation enthalpies (calculated, gas phase, 298.15 K, ±0.5 kcal/mol)

N#CCC(=O)SCc1ccncc1

| bond | radicals formed | bond dissociation enthalpy (kcal/mol) |
| --- | --- | --- |
| C-S | N#CCC(=O)[S] + [CH2]c1ccncc1 | 65.7 |
| C-C | [CH2]C#N + O=[C]SCc1ccncc1 | 72.1 |
| C-S | N#CC[C]=O + [S]Cc1ccncc1 | 77.0 |
| C-H | N#CCC(=O)S[CH]c1ccncc1 + [H] | 86.3 |
| C-H | N#C[CH]C(=O)SCc1ccncc1 + [H] | 89.9 |
| C-C | [CH2]SC(=O)CC#N + [c]1ccncc1 | 97.2 |
| C-H | N#CCC(=O)SCc1c[c]ncc1 + [H] | 107.5 |
| C-C | [C]#N + [CH2]C(=O)SCc1ccncc1 | 110.8 |
| C-H | N#CCC(=O)SCc1[c]cncc1 + [H] | 113.3 |

COCNC(=O)NCOC

| bond | radicals formed | bond dissociation enthalpy (kcal/mol) |
| --- | --- | --- |
| C-O | C[O] + [CH2]NC(=O)NCOC | 83.1 |
| C-O | [CH3] + COCNC(=O)NC[O] | 84.2 |
| C-N | [CH2]OC + COCNC([NH])=O | 92.5 |
| C-N | COC[NH] + COCN[C]=O | 95.5 |
| C-H | CO[CH]NC(=O)NCOC + [H] | 97.0 |
| C-H | [CH2]OCNC(=O)NCOC + [H] | 98.1 |
| N-H | COC[N]C(=O)NCOC + [H] | 104.8 |

CN(C)CC#CCF

| bond | radicals formed | bond dissociation enthalpy (kcal/mol) |
| --- | --- | --- |
| C-N | C[N]C + [CH2]C#CCF | 67.8 |
| C-H | CN(C)[CH]C#CCF + [H] | 79.9 |
| C-N | [CH3] + C[N]CC#CCF | 80.5 |
| C-H | CN(C)CC#C[CH]F + [H] | 88.9 |
| C-H | [CH2]N(C)CC#CCF + [H] | 93.4 |
| C-F | [CH2]C#CCN(C)C + [F] | 97.8 |
| C-C | [CH2]N(C)C + [C]#CCF | 116.8 |
| C-C | [C]#CCN(C)C + [CH2]F | 122.2 |